Calculated enthalpies of homolysis (gas phase, 298.15 K, machine-learned potential, ±2 kJ/mol)

FCOCc1ccccc1:

| bond | radicals formed | enthalpy of homolysis (kJ/mol) |
| --- | --- | --- |
| C-F | [F] + [CH2]OCc1ccccc1 | 487 |
| C-H | FCOCc1[c]cccc1 + [H] | 473 |
| C-H | FCOCc1cc[c]cc1 + [H] | 472 |
| C-H | FCOCc1c[c]ccc1 + [H] | 472 |
| C-C | [CH2]OCF + [c]1ccccc1 | 422 |
| C-H | F[CH]OCc1ccccc1 + [H] | 416 |
| C-O | [CH2]F + [O]Cc1ccccc1 | 394 |
| C-H | FCO[CH]c1ccccc1 + [H] | 358 |
| C-O | [O]CF + [CH2]c1ccccc1 | 299 |

N#CCCOCC1CO1:

| bond | radicals formed | enthalpy of homolysis (kJ/mol) |
| --- | --- | --- |
| C-C | [C]#N + [CH2]COCC1CO1 | 507 |
| C-H | N#CCCOC[C]1CO1 + [H] | 436 |
| C-H | N#CCCOCC1[CH]O1 + [H] | 434 |
| C-H | N#CC[CH]OCC1CO1 + [H] | 399 |
| C-H | N#CCCO[CH]C1CO1 + [H] | 396 |
| C-H | N#C[CH]COCC1CO1 + [H] | 394 |
| C-C | [CH2]OCCC#N + [CH]1CO1 | 390 |
| C-O | [CH2]CC#N + [O]CC1CO1 | 366 |
| C-O | N#CCC[O] + [CH2]C1CO1 | 350 |
| C-C | [CH2]C#N + [CH2]OCC1CO1 | 336 |